Computed bond dissociation enthalpies (isolated molecules, 298.15 K, ±0.5 kcal/mol)

OCC=NCCc1ccccc1

bond	radicals formed	bond dissociation enthalpy (kcal/mol)
C-H	OCC=NCCc1cc[c]cc1 + [H]	112.9
C-H	OCC=NCCc1c[c]ccc1 + [H]	112.5
C-H	OCC=NCCc1[c]cccc1 + [H]	112.4
O-H	[O]CC=NCCc1ccccc1 + [H]	109.1
C-C	[CH2]CN=CCO + [c]1ccccc1	104.6
C-H	OC[C]=NCCc1ccccc1 + [H]	99.6
C-H	OCC=NC[CH]c1ccccc1 + [H]	90.7
C-C	[CH2]O + [CH]=NCCc1ccccc1	90.3
C-H	OCC=N[CH]Cc1ccccc1 + [H]	88.4
C-O	[OH] + [CH2]C=NCCc1ccccc1	85.5
C-N	[N]=CCO + [CH2]Cc1ccccc1	80.6
C-H	O[CH]C=NCCc1ccccc1 + [H]	79.4
C-C	[CH2]N=CCO + [CH2]c1ccccc1	68.4

N#Cc1ccc(C2CC=CCC2)cc1

bond	radicals formed	bond dissociation enthalpy (kcal/mol)
C-C	[C]#N + [c]1ccc(C2CC=CCC2)cc1	134.5
C-H	N#Cc1[c]cc(C2CC=CCC2)cc1 + [H]	114.2
C-H	N#Cc1c[c]c(C2CC=CCC2)cc1 + [H]	112.6
C-H	N#Cc1ccc(C2CC=[C]CC2)cc1 + [H]	109.8
C-H	N#Cc1ccc(C2C[C]=CCC2)cc1 + [H]	109.5
C-C	N#Cc1cc[c]cc1 + [CH]1CC=CCC1	102.9
C-H	N#Cc1ccc(C2[CH]CC=CC2)cc1 + [H]	98.8
C-H	N#Cc1ccc([C]2CC=CCC2)cc1 + [H]	86.9
C-H	N#Cc1ccc(C2[CH]C=CCC2)cc1 + [H]	84.1
C-H	N#Cc1ccc(C2C[CH]C=CC2)cc1 + [H]	84.0

CC(C)C(C)CCCN

bond	radicals formed	bond dissociation enthalpy (kcal/mol)
C-H	[CH2]C(C)C(C)CCCN + [H]	101.2
C-H	[CH2]C(CCCN)C(C)C + [H]	100.6
N-H	CC(C)C(C)CCC[NH] + [H]	99.0
C-H	CC(C)C(C)C[CH]CN + [H]	98.4
C-H	CC(C)C(C)[CH]CCN + [H]	97.9
C-H	C[C](CCCN)C(C)C + [H]	96.2
C-H	C[C](C)C(C)CCCN + [H]	95.4
C-H	CC(C)C(C)CC[CH]N + [H]	92.0
C-C	[CH2]C(C)C(C)C + [CH2]CN	88.0
C-C	CC(C)[CH]CCCN + [CH3]	86.6
C-C	[CH3] + C[CH]C(C)CCCN	86.4
C-C	C[CH]C(C)C + [CH2]CCN	85.7
C-N	[CH2]CCC(C)C(C)C + [NH2]	85.2
C-C	C[CH]C + C[CH]CCCN	84.0
C-C	[CH2]CC(C)C(C)C + [CH2]N	81.4